**Conformers of N[C@@H](F)C(=O)OCBr, calculated (gas phase, atoms numbered as in the SMILES, hydrogens last, machine-learned potential, ±0.1 kcal/mol)**

conformer  shape                                                                    relative energy (kcal/mol)
1          H9-N1-C2-F3 60°; N1-C2-C4-O5 -31°; C2-C4-O6-C7 178°; C4-O6-C7-Br8 85°    0.00
2          H9-N1-C2-F3 66°; N1-C2-C4-O5 126°; C2-C4-O6-C7 -179°; C4-O6-C7-Br8 85°   0.71
3          H9-N1-C2-F3 -67°; N1-C2-C4-O5 -32°; C2-C4-O6-C7 176°; C4-O6-C7-Br8 180°  1.86
4          H9-N1-C2-F3 -66°; N1-C2-C4-O5 -36°; C2-C4-O6-C7 179°; C4-O6-C7-Br8 154°  1.95
5          H9-N1-C2-F3 -60°; N1-C2-C4-O5 127°; C2-C4-O6-C7 180°; C4-O6-C7-Br8 177°  2.22